Calculated reaction enthalpies from bond strengths (gas phase, 298.15 K, bond dissociation enthalpies in kcal/mol, ±0.5 kcal/mol)

CC(=O)N=Cc1ccco1 + Br -> O=C(CBr)N=Cc1ccco1 + [H][H]; broken C-H in CC(=O)N=Cc1ccco1 96.7, Br-H in Br 87.2; formed C-Br in O=C(CBr)N=Cc1ccco1 62.5, H-H in [H][H] 104.1; ΔH 183.9 - 166.6 = 17.3 kcal/mol

CC(C)(C)C=NC(=O)CCC#N + CCl -> CC#N + CC(C)(C)C=NC(=O)CCCl; broken C-C in CC(C)(C)C=NC(=O)CCC#N 120.8, C-Cl in CCl 83.6; formed C-C in CC#N 122.3, C-Cl in CC(C)(C)C=NC(=O)CCCl 84.7; ΔH 204.4 - 207.0 = -2.6 kcal/mol

CC(C)C=NC(=O)CN(C)C + Br -> CBr + CCC=NC(=O)CN(C)C; broken C-C in CC(C)C=NC(=O)CN(C)C 76.0, Br-H in Br 87.2; formed C-Br in CBr 70.2, C-H in CCC=NC(=O)CN(C)C 86.6; ΔH 163.2 - 156.8 = 6.4 kcal/mol